**Conformers (calculated, gas phase, atoms numbered as in the SMILES, hydrogens last, ±0.004 eV)**

**CC(=O)[C@H]1CCOCN1**

| conformer | shape | relative energy (eV) |
| --- | --- | --- |
| 1 | C1-C2-C4-C5 84°; C2 on C4 equatorial | 0.000 |
| 2 | C1-C2-C4-C5 -167°; C2 on C4 equatorial | 0.029 |
| 3 | C1-C2-C4-C5 -56°; C2 on C4 equatorial | 0.187 |
| 4 | C1-C2-C4-C5 -156°; C2 on C4 equatorial | 0.194 |
| 5 | C1-C2-C4-C5 80°; hydrogen bond N9-H···O3 2.16 Å | 0.219 |

**NN[C@](O)(Cc1nocc1NO)Nc1cscn1**

| conformer | shape | relative energy (eV) |
| --- | --- | --- |
| 1 | H19-N1-N2-C3 -39°; N1-N2-C3-O4 61°; N2-C3-O4-H22 65°; N2-C3-C5-C6 -70°; C3-C5-C6-N7 -108°; hydrogen bond N1-H···O4 2.22 Å | 0.000 |
| 2 | H19-N1-N2-C3 -85°; N1-N2-C3-O4 -55°; N2-C3-O4-H22 38°; N2-C3-C5-C6 55°; C3-C5-C6-N7 -108°; hydrogen bond N2-H···N18 2.22 Å; hydrogen bond N11-H···O4 2.09 Å | 0.015 |
| 3 | H19-N1-N2-C3 -152°; N1-N2-C3-O4 60°; N2-C3-O4-H22 -41°; N2-C3-C5-C6 -46°; C3-C5-C6-N7 100° | 0.051 |
| 4 | H19-N1-N2-C3 -151°; N1-N2-C3-O4 59°; N2-C3-O4-H22 -42°; N2-C3-C5-C6 -46°; C3-C5-C6-N7 94°; hydrogen bond N11-H···N18 2.07 Å | 0.071 |
| 5 | H19-N1-N2-C3 148°; N1-N2-C3-O4 -176°; N2-C3-O4-H22 160°; N2-C3-C5-C6 43°; C3-C5-C6-N7 -109°; hydrogen bond O4-H···N18 1.93 Å; hydrogen bond N11-H···O4 2.12 Å | 0.098 |

**O=C(CO)CC1CC1**

| conformer | shape | relative energy (eV) |
| --- | --- | --- |
| 1 | O1-C2-C3-O4 5°; C2-C3-O4-H11 -5°; O1-C2-C5-C6 21°; C2-C5-C6-C7 159°; hydrogen bond O4-H···O1 2.02 Å | 0.000 |
| 2 | O1-C2-C3-O4 2°; C2-C3-O4-H11 -2°; O1-C2-C5-C6 -86°; C2-C5-C6-C7 -158°; hydrogen bond O4-H···O1 2.02 Å | 0.000 |
| 3 | O1-C2-C3-O4 5°; C2-C3-O4-H11 -5°; O1-C2-C5-C6 -77°; C2-C5-C6-C7 -24°; hydrogen bond O4-H···O1 2.03 Å | 0.039 |
| 4 | O1-C2-C3-O4 5°; C2-C3-O4-H11 -5°; O1-C2-C5-C6 32°; C2-C5-C6-C7 -46°; hydrogen bond O4-H···O1 2.02 Å | 0.077 |

**CO/C(C[N+](=O)[O-])=N\CN(C)C**

| conformer | shape | relative energy (eV) |
| --- | --- | --- |
| 1 | C1-O2-C3-C4 10°; O2-C3-C4-N5 -68°; C3-C4-N5-O6 -26°; C3-N8-C9-N10 -179°; N8-C9-N10-C11 63° | 0.000 |
| 2 | C1-O2-C3-C4 5°; O2-C3-C4-N5 -74°; C3-C4-N5-O6 170°; C3-N8-C9-N10 178°; N8-C9-N10-C11 63° | 0.002 |
| 3 | C1-O2-C3-C4 3°; O2-C3-C4-N5 72°; C3-C4-N5-O6 10°; C3-N8-C9-N10 169°; N8-C9-N10-C11 -174° | 0.054 |